Enthalpies of isomers (calculated, isolated molecules, 298.15 K)

C9H13NOS (±0.5 kcal/mol)

{"isomer": "NC[C@H](CS)Oc1ccccc1", "delta_h_relative_to_the_lowest_isomer_listed_kcal_per_mol": 0.0}
{"isomer": "CC(C)/C(Cc1cccs1)=N/O", "delta_h_relative_to_the_lowest_isomer_listed_kcal_per_mol": 26.0}

C11H15NO2 (±0.2 kcal/mol)

{"isomer": "C=C[C@H](CC#N)C[C@H](C=C)OC(C)=O", "delta_h_relative_to_the_lowest_isomer_listed_kcal_per_mol": 0.0}
{"isomer": "C=C[C@H](CC#N)C[C@@H](C=C)OC(C)=O", "delta_h_relative_to_the_lowest_isomer_listed_kcal_per_mol": 0.6}

C4H4FNO2 (±0.4 kcal/mol)

{"isomer": "OCc1coc(F)n1", "delta_h_relative_to_the_lowest_isomer_listed_kcal_per_mol": 0.0}
{"isomer": "OCc1cc(F)on1", "delta_h_relative_to_the_lowest_isomer_listed_kcal_per_mol": 25.2}
{"isomer": "COc1cc(F)no1", "delta_h_relative_to_the_lowest_isomer_listed_kcal_per_mol": 30.7}
{"isomer": "COc1conc1F", "delta_h_relative_to_the_lowest_isomer_listed_kcal_per_mol": 40.2}

C8H16BrClN6O (±0.3 kcal/mol)

{"isomer": "CNC[C@](C)(n1nnc(Cl)n1)[C@@](O)(Br)N(C)C", "delta_h_relative_to_the_lowest_isomer_listed_kcal_per_mol": 0.0}
{"isomer": "CNC[C@](C)(n1nnc(Cl)n1)[C@](O)(Br)N(C)C", "delta_h_relative_to_the_lowest_isomer_listed_kcal_per_mol": 1.3}

C12H22BF2N3O4S2 (±0.3 kcal/mol)

{"isomer": "OB(O)[C@]1(C(F)F)NC[C@H](N[C@H]2CCC[C@]3(O)NCS[C@H]3O2)CS1", "delta_h_relative_to_the_lowest_isomer_listed_kcal_per_mol": 0.0}
{"isomer": "OB(O)[C@]1(C(F)F)NC[C@H](N[C@@H]2CCC[C@]3(O)NCS[C@@H]3O2)CS1", "delta_h_relative_to_the_lowest_isomer_listed_kcal_per_mol": 2.5}
{"isomer": "OB(O)[C@]1(C(F)F)NC[C@H](N[C@H]2CCC[C@@]3(O)NCS[C@@H]3O2)CS1", "delta_h_relative_to_the_lowest_isomer_listed_kcal_per_mol": 2.8}
{"isomer": "OB(O)[C@]1(C(F)F)NC[C@H](N[C@H]2CCC[C@]3(O)NCS[C@@H]3O2)CS1", "delta_h_relative_to_the_lowest_isomer_listed_kcal_per_mol": 2.9}

C8H8O4 (±0.5 kcal/mol)

{"isomer": "O=C(O)c1cccc(OCO)c1", "delta_h_relative_to_the_lowest_isomer_listed_kcal_per_mol": 0.0}
{"isomer": "O=C(O)[C@@H]1C=C[C@H](C(=O)O)C=C1", "delta_h_relative_to_the_lowest_isomer_listed_kcal_per_mol": 1.9}
{"isomer": "COC(=O)c1ccc(C(C)=O)o1", "delta_h_relative_to_the_lowest_isomer_listed_kcal_per_mol": 17.0}
{"isomer": "O=C(/C=C(\\O)c1ccco1)CO", "delta_h_relative_to_the_lowest_isomer_listed_kcal_per_mol": 25.5}
{"isomer": "COC(=O)[C@H]1O[C@@H]1c1ccco1", "delta_h_relative_to_the_lowest_isomer_listed_kcal_per_mol": 49.4}
{"isomer": "CC#CC(=O)CC(=O)C(=O)OC", "delta_h_relative_to_the_lowest_isomer_listed_kcal_per_mol": 54.5}

C11H10F2O (±0.6 kcal/mol)

{"isomer": "Cc1ccc(CC(=C=O)C(F)F)cc1", "delta_h_relative_to_the_lowest_isomer_listed_kcal_per_mol": 0.0}
{"isomer": "C=C(CO/C=C\\F)c1ccc(F)cc1", "delta_h_relative_to_the_lowest_isomer_listed_kcal_per_mol": 28.9}
{"isomer": "FC(F)CC=C=COc1ccccc1", "delta_h_relative_to_the_lowest_isomer_listed_kcal_per_mol": 30.4}
{"isomer": "FC(F)C=C=CCOc1ccccc1", "delta_h_relative_to_the_lowest_isomer_listed_kcal_per_mol": 30.8}

C7H13NOS (±0.2 kcal/mol)

{"isomer": "CSC/C=C/C(=O)CCN", "delta_h_relative_to_the_lowest_isomer_listed_kcal_per_mol": 0.0}
{"isomer": "CSC/C=C\\C(=O)CCN", "delta_h_relative_to_the_lowest_isomer_listed_kcal_per_mol": 1.7}